## Conformers, computed (gas phase, atoms numbered as in the SMILES, hydrogens last, from a machine-learned potential, ±0.4 kJ/mol)

### N#CCc1nc[nH]c1C[C@H]1CCCC[C@H]2CC[C@@H]3COCC[C@]231

conformer: shape | energy above the lowest (kJ/mol)
- 1: C2-C3-C4-N5 159°; N7-C8-C9-C10 59°; C8-C9-C10-C11 52°; C17 on C18 axial; C10 on C23 axial; C15 on C23 equatorial | 0.00
- 2: C2-C3-C4-N5 92°; N7-C8-C9-C10 -107°; C8-C9-C10-C11 55°; C17 on C18 axial; C10 on C23 axial; C15 on C23 equatorial | 2.62
- 3: C2-C3-C4-N5 -142°; N7-C8-C9-C10 -116°; C8-C9-C10-C11 59° | 8.13
- 4: C2-C3-C4-N5 -144°; N7-C8-C9-C10 -104°; C8-C9-C10-C11 56°; C17 on C18 equatorial; C10 on C23 equatorial; C15 on C23 axial | 11.18
- 5: C2-C3-C4-N5 86°; N7-C8-C9-C10 -48°; C8-C9-C10-C11 123° | 15.17

### N#CCc1nc[nH]c1C[C@H]1CCCC[C@@H]2CC[C@H]3COCC[C@@]231

- 1: C2-C3-C4-N5 -141°; N7-C8-C9-C10 -116°; C8-C9-C10-C11 58° | 0.00
- 2: C2-C3-C4-N5 -145°; N7-C8-C9-C10 58°; C8-C9-C10-C11 55° | 1.62
- 3: C2-C3-C4-N5 108°; N7-C8-C9-C10 -100°; C8-C9-C10-C11 59°; C17 on C18 equatorial; C10 on C23 equatorial; C15 on C23 axial | 3.75
- 4: C2-C3-C4-N5 -141°; N7-C8-C9-C10 60°; C8-C9-C10-C11 51°; C17 on C18 equatorial; C10 on C23 equatorial; C15 on C23 axial | 5.67

### C=C[C@H](O/C=C/c1ccccc1)[S@](C)=O

- 1: C1-C2-C3-O4 -3°; C2-C3-O4-C5 158°; C3-O4-C5-C6 5°; C5-C6-C7-C8 -22°; C2-C3-S13-C14 57° | 0.00
- 2: C1-C2-C3-O4 -164°; C2-C3-O4-C5 81°; C3-O4-C5-C6 -7°; C5-C6-C7-C8 -26°; C2-C3-S13-C14 55° | 0.98
- 3: C1-C2-C3-O4 -2°; C2-C3-O4-C5 87°; C3-O4-C5-C6 -174°; C5-C6-C7-C8 8°; C2-C3-S13-C14 62° | 2.63
- 4: C1-C2-C3-O4 -132°; C2-C3-O4-C5 160°; C3-O4-C5-C6 -173°; C5-C6-C7-C8 -155°; C2-C3-S13-C14 -68° | 4.28
- 5: C1-C2-C3-O4 -9°; C2-C3-O4-C5 -66°; C3-O4-C5-C6 -179°; C5-C6-C7-C8 -19°; C2-C3-S13-C14 173° | 4.35